Geometry of Cc1cccc(/C=C/CBr)c1, C10H11Br (computed, gas phase, Å, at the energy minimum)

Rotational constants (GHz): 2.006, 0.253, 0.232

22
Cc1cccc(/C=C/CBr)c1
C -2.7180 2.3606 -1.5458
C 0.2419 0.5971 0.1987
C 0.1164 -0.7841 0.0010
C -1.8398 1.2974 -1.0099
H -2.3539 3.3554 -1.3123
H 0.0929 -3.3760 -0.3891
C 0.8537 -3.1633 0.3590
H -3.7518 2.2543 -1.2338
C 1.0078 -1.6836 0.5698
H 1.7906 -3.6109 0.0297
C 2.2013 0.1759 1.5530
H 1.4159 2.1300 1.1316
H 3.0174 0.5502 2.1547
H -0.6848 -1.1674 -0.6173
C -0.6896 1.5688 -0.3812
H 2.7587 -1.8790 1.8001
C 1.3006 1.0653 0.9769
H -2.1753 0.2776 -1.1499
C 2.0552 -1.1884 1.3534
H 0.5622 -3.6579 1.2858
H -0.4042 2.6101 -0.2667
Br -2.7971 2.2678 -3.5076